# Reaction thermochemistry, computed (isolated molecules, 298.15 K, ±0.6 kcal/mol)

{"reaction": "CC(O)(C#N)C1CO1 = CC(C#N)=C1CO1 + O (water)", "delta_h_kcal_per_mol": 14.5}
{"reaction": "CC(O)(C#N)C1CO1 = C=C(C#N)C1CO1 + O (water)", "delta_h_kcal_per_mol": 10.9}
{"reaction": "CC(O)(C#N)C1CO1 + O (water) = CC(O)(C#N)C(O)CO", "delta_h_kcal_per_mol": -22.9}
{"reaction": "CC(O)(C#N)C1CO1 + O (water) = CC(O)(C(N)=O)C1CO1", "delta_h_kcal_per_mol": -23.5}
{"reaction": "CC(O)(C#N)C=O + OO (hydrogen peroxide) = CC(O)(C#N)C(=O)O + O (water)", "delta_h_kcal_per_mol": -86.3}
{"reaction": "CC(O)(C#N)C=O + C#N (hydrogen cyanide) = CC(O)(C#N)C(O)C#N", "delta_h_kcal_per_mol": -13.2}
{"reaction": "CC(O)(C#N)C=O + O (water) = CC(O)(C#N)C(O)O", "delta_h_kcal_per_mol": -10.9}
{"reaction": "CC(O)(C#N)C=O + CN (methylamine) = CN=CC(C)(O)C#N + O (water)", "delta_h_kcal_per_mol": -8.0}
{"reaction": "CC(O)(C#N)CC#N + O (water) = CC(O)(CC#N)C(N)=O", "delta_h_kcal_per_mol": -25.5}
{"reaction": "CC(O)(C#N)CC#N + O (water) = CC(O)(C#N)CC(N)=O", "delta_h_kcal_per_mol": -22.5}
{"reaction": "CC(O)(C#N)CC#N + C (methane) = CC#N (acetonitrile) + CC(C)(O)C#N", "delta_h_kcal_per_mol": -1.3}
{"reaction": "CC(O)(C#N)CC#N + ClCl (chlorine) = CC(O)(C#N)C(Cl)C#N + Cl (hydrogen chloride)", "delta_h_kcal_per_mol": -22.3}
{"reaction": "CC(O)(C#N)CCO + ClCl (chlorine) = CC(O)(C#N)C(Cl)CO + Cl (hydrogen chloride)", "delta_h_kcal_per_mol": -27.7}
{"reaction": "CC(O)(C#N)CCO + O (water) = CC(O)(CCO)C(N)=O", "delta_h_kcal_per_mol": -22.2}
{"reaction": "CC(O)(C#N)CCO = CC(O)(C#N)CC=O + [H][H] (hydrogen)", "delta_h_kcal_per_mol": 19.4}
{"reaction": "CC(O)(C#N)CCO + C (methane) = CCC(C)(O)C#N + CO (methanol)", "delta_h_kcal_per_mol": 8.3}
{"reaction": "CC(O)(C#N)CF = CC(C#N)=CF + O (water)", "delta_h_kcal_per_mol": 7.7}
{"reaction": "CC(O)(C#N)CF + O (water) = CC(O)(CF)C(N)=O", "delta_h_kcal_per_mol": -24.2}
{"reaction": "CC(O)(C#N)CF = C=C(C#N)CF + O (water)", "delta_h_kcal_per_mol": 11.0}
{"reaction": "CC(O)(C#N)CF + C (methane) = CC (ethane) + N#CC(O)CF", "delta_h_kcal_per_mol": 8.2}
{"reaction": "CC(O)(C#N)CO + ClCl (chlorine) = N#CC(O)(CO)CCl + Cl (hydrogen chloride)", "delta_h_kcal_per_mol": -25.6}
{"reaction": "CC(O)(C#N)CO = C=C(C#N)CO + O (water)", "delta_h_kcal_per_mol": 13.1}
{"reaction": "CC(O)(C#N)CO + C (methane) = CC(C)(O)C#N + CO (methanol)", "delta_h_kcal_per_mol": 7.5}
{"reaction": "CC(O)(C#N)CO + ClCl (chlorine) = CC(O)(C#N)C(O)Cl + Cl (hydrogen chloride)", "delta_h_kcal_per_mol": -31.0}